Geometry (computed, isolated molecules, Å, at the energy minimum):

37
C11H19N3O3S
H 3.200 -2.381 -1.349
H 0.494 -3.419 -1.648
C 1.009 -0.894 -0.109
S 0.066 2.204 -0.295
H -1.707 -0.058 -1.001
C 1.360 -3.250 -1.009
H -4.360 2.106 1.105
C 0.341 -0.104 1.014
C -1.956 0.244 0.009
H -2.207 -0.655 0.593
H 2.058 -0.578 -0.086
O -3.078 1.086 -0.064
C 1.958 -1.784 -2.880
C 0.232 3.319 1.183
H 1.257 3.668 1.260
C 1.449 -0.439 -2.380
N -0.148 2.579 2.362
H -0.080 -2.663 0.479
N -2.449 2.342 1.861
H 0.981 0.112 -3.196
C -0.751 0.912 0.697
C 0.938 -2.389 0.191
H 1.571 -2.581 1.057
H 0.640 2.046 2.705
H 2.273 0.169 -1.989
C -3.448 1.532 1.230
H -3.643 0.663 1.869
C -1.187 1.639 2.005
H 2.774 -1.600 -3.582
H -0.421 4.175 1.028
O 0.739 -0.278 2.148
N 2.409 -2.730 -1.873
O 0.460 -0.576 -1.370
H 1.159 -2.274 -3.440
H -2.314 3.183 1.313
H -1.288 0.899 2.799
H 1.668 -4.228 -0.634

Structure: O=C([C@H]1CCNCCO1)[C@@]12COCN[C@@H]1NCS2

34
C9H17N5O2Si
N -3.377 -1.321 -0.837
H 2.299 -1.325 3.399
C 0.782 -0.653 -2.901
H 1.485 -1.516 1.086
C -2.724 -2.177 -0.086
N -2.647 -0.156 -0.842
H -3.034 -3.187 0.114
H -0.861 -1.982 1.016
C 1.369 -0.399 -1.545
H 1.408 0.649 2.256
H 2.103 1.095 -0.283
C 1.096 2.144 -1.816
H -1.606 2.437 1.622
H -1.791 2.024 -2.506
H -0.004 3.110 1.316
H 1.065 0.130 -3.602
C -0.818 2.533 0.875
C 0.530 0.062 1.941
H -1.214 3.086 0.028
H 1.680 -2.929 2.957
N -1.597 -1.619 0.405
O 1.932 -1.282 -0.924
N 0.831 -1.371 1.849
O -0.994 1.632 -2.138
N 0.041 2.522 -2.432
H 0.671 -1.815 3.884
H 1.956 2.779 -1.986
H 1.111 -1.625 -3.254
Si -0.217 0.846 0.389
H -0.305 -0.627 -2.819
C 1.209 0.967 -0.897
C -1.574 -0.344 -0.091
C 1.409 -1.883 3.085
H -0.214 0.197 2.735

Structure: CNC[Si@](C)(c1nnc[nH]1)[C@H](/C=N\O)C(C)=O

34
C9H17N5O2Si
H 2.234 -1.312 -0.790
H 2.222 -0.159 0.533
C 2.895 1.184 -1.661
C -0.871 1.706 0.550
H 2.777 1.979 -2.394
C 0.146 2.748 0.916
H 1.150 2.334 0.843
C -0.834 0.362 1.235
H 0.295 -3.393 0.350
N -1.769 -1.955 -3.326
C 1.675 -0.465 -0.366
N -2.046 -0.308 -1.902
H 1.073 0.408 -2.094
N 1.586 0.683 -1.266
C -1.073 -1.138 -1.424
C -0.056 -2.615 1.028
C -0.135 0.349 2.552
O -1.693 -0.982 3.397
H 0.794 0.889 2.679
O -1.737 1.944 -0.275
H -2.326 0.563 -1.464
N -0.496 -0.280 3.605
H -1.062 -2.873 1.357
N -0.898 -2.134 -2.274
Si -0.051 -0.998 0.130
H -1.858 -1.362 4.263
H -0.019 3.076 1.943
H 0.048 3.591 0.240
H 0.593 -2.587 1.904
H -1.866 0.031 1.362
H -3.201 -0.437 -3.707
H 3.543 0.406 -2.082
H 3.398 1.601 -0.787
C -2.439 -0.857 -3.076

Structure: CNC[Si@](C)(c1nnc[nH]1)[C@@H](/C=N\O)C(C)=O

24
C8H7ClN4O4
H -1.501 -3.916 4.699
C 0.356 -0.438 0.461
O -1.020 -2.151 1.360
C 0.058 -2.855 3.104
H -0.663 -5.249 4.299
C -1.176 2.977 -3.787
H -0.366 5.087 -5.693
O -0.140 1.746 -2.083
C 0.114 -1.427 1.435
N -1.334 3.815 -4.734
Cl 2.331 -1.234 3.070
N -0.604 -4.380 4.814
H 0.974 -3.116 4.871
C 0.917 1.449 -1.320
O -0.130 4.491 -4.979
H -2.047 2.398 -3.516
H 0.447 3.680 -2.573
H 0.901 2.448 -3.740
O 2.000 1.963 -1.408
N -1.051 -3.054 2.429
C 0.840 -1.821 2.514
N 0.398 -3.597 4.201
C 0.110 2.767 -3.062
C 0.586 0.417 -0.360

Structure: NNc1noc(C#CC(=O)OC/C=N\O)c1Cl

32
C13H16FNO
C -0.916 0.897 -1.326
C 0.302 -1.163 2.810
C -2.632 -0.685 -1.978
C -0.472 2.090 -0.516
C 0.469 1.169 1.627
C 1.013 -2.266 1.996
C -2.220 0.419 -1.237
H 0.300 -2.989 1.605
C -0.407 -0.847 -2.925
H 1.367 1.338 2.225
H 2.683 1.938 0.669
H -3.639 -1.070 -1.917
H -0.363 1.653 2.145
H 2.338 -0.749 1.131
H 1.302 -1.473 -0.116
H -0.631 -1.412 3.310
H 0.274 -1.352 -3.592
H 1.834 -2.796 2.471
C -1.711 -1.298 -2.806
F -2.094 -2.367 -3.523
C -0.016 0.258 -2.181
H -2.926 0.906 -0.577
H 0.981 -0.704 3.531
N 0.667 1.829 0.349
H -1.297 2.439 0.108
C 0.230 -0.323 1.514
C 1.363 -1.198 0.935
O 2.174 2.603 -1.182
H -0.173 2.898 -1.182
H -0.702 -0.525 0.985
C 1.910 2.141 -0.087
H 0.994 0.638 -2.266

Structure: O=CN(Cc1ccc(F)cc1)CC1CCC1

26
C8H15NO2
H 1.790 2.276 0.438
O -0.955 -2.097 -1.553
C -1.941 -1.135 0.260
N -2.796 -1.252 1.027
C -0.102 0.790 1.718
H 1.932 -0.916 2.276
H -0.177 -2.114 -2.118
H -0.968 1.185 1.189
H -0.440 -0.008 2.379
C 0.530 -0.925 -0.062
C -0.842 -0.957 -0.735
C 2.198 -0.139 1.559
H 0.561 1.824 -0.751
H -3.091 0.374 -1.388
C 1.397 1.455 -0.163
H -2.239 1.266 -2.669
H 2.184 1.136 -0.849
C -2.279 0.335 -2.115
H 0.304 1.592 2.337
H -2.439 -0.498 -2.796
H 2.979 -0.531 0.905
H 1.258 -1.078 -0.867
H 2.613 0.705 2.110
C 0.976 0.305 0.752
O -1.019 0.220 -1.455
H 0.567 -1.814 0.571

Structure: CO[C@](O)(C#N)CC(C)(C)C